## Conformers (calculated, isolated molecules, atoms numbered as in the SMILES, hydrogens last, machine-learned potential, ±0.4 kJ/mol)

### CP(C)[C@@H]1CCN[C@H]1C(=O)c1ncco1

conformer	shape	relative energy (kJ/mol)
1	C1-P2-C4-C5 -179°; N7-C8-C9-O10 120°; C8-C9-C11-N12 -4°	0.00
2	C1-P2-C4-C5 -73°; N7-C8-C9-O10 19°; C8-C9-C11-N12 11°; hydrogen bond N7-H···O10 2.16 Å	1.92
3	C1-P2-C4-C5 -63°; N7-C8-C9-O10 14°; C8-C9-C11-N12 19°	5.13
4	C1-P2-C4-C5 73°; N7-C8-C9-O10 8°; C8-C9-C11-N12 5°	5.74
5	C1-P2-C4-C5 -51°; N7-C8-C9-O10 106°; C8-C9-C11-N12 1°	6.70

### Fc1nnc2csc(/C=C/C(F)(F)Cl)c2n1

conformer	shape	relative energy (kJ/mol)
1	S7-C8-C9-C10 180°; C9-C10-C11-F12 5°	0.00
2	S7-C8-C9-C10 0°; C9-C10-C11-F12 6°	1.78
3	S7-C8-C9-C10 -180°; C9-C10-C11-F12 121°	3.01

### [SiH3]c1cccc(/C=C\S)c1

conformer	shape	relative energy (kJ/mol)
1	C5-C6-C7-C8 -27°; C7-C8-S9-H19 -170°	0.00
2	C5-C6-C7-C8 -154°; C7-C8-S9-H19 169°	0.02
3	C5-C6-C7-C8 135°; C7-C8-S9-H19 -7°	1.13